**Enthalpies of isomers (computed, gas phase, 298.15 K)**

**C13H15Cl2NO4S (±0.3 kcal/mol)**

{"isomer": "C[C@@]1(S(=O)(=O)c2ccc3c(c2)OCO3)C[C@H](Cl)C[C@@H](Cl)N1", "enthalpy_above_the_lowest_of_these_kcal_per_mol": 0.0}
{"isomer": "C[C@@]1(S(=O)(=O)c2ccc3c(c2)OCO3)C[C@@H](Cl)C[C@@H](Cl)N1", "enthalpy_above_the_lowest_of_these_kcal_per_mol": 1.4}
{"isomer": "C[C@@]1(S(=O)(=O)c2ccc3c(c2)OCO3)C[C@@H](Cl)C[C@H](Cl)N1", "enthalpy_above_the_lowest_of_these_kcal_per_mol": 3.3}
{"isomer": "C[C@@]1(S(=O)(=O)c2ccc3c(c2)OCO3)C[C@H](Cl)C[C@H](Cl)N1", "enthalpy_above_the_lowest_of_these_kcal_per_mol": 3.4}

**C11H13ClF3N3O3S (±0.3 kcal/mol)**

{"isomer": "NS(=O)(=O)[C@@H]1CC[C@H]1[C@@H](C=O)Cc1c(C(F)(F)F)n[nH]c1Cl", "enthalpy_above_the_lowest_of_these_kcal_per_mol": 0.0}
{"isomer": "NS(=O)(=O)[C@@H]1CC[C@H]1[C@H](C=O)Cc1c(C(F)(F)F)n[nH]c1Cl", "enthalpy_above_the_lowest_of_these_kcal_per_mol": 0.1}
{"isomer": "NS(=O)(=O)[C@@H]1CC[C@@H]1[C@H](C=O)Cc1c(C(F)(F)F)n[nH]c1Cl", "enthalpy_above_the_lowest_of_these_kcal_per_mol": 1.7}
{"isomer": "NS(=O)(=O)[C@@H]1CC[C@@H]1[C@@H](C=O)Cc1c(C(F)(F)F)n[nH]c1Cl", "enthalpy_above_the_lowest_of_these_kcal_per_mol": 2.8}

**C16H26N4 (±0.3 kcal/mol)**

{"isomer": "NC[C@@H]1CCCCC[C@@H]1CN[C@@H]1CCc2cncnc21", "enthalpy_above_the_lowest_of_these_kcal_per_mol": 0.0}
{"isomer": "NC[C@@H]1CCCCC[C@H]1CN[C@H]1CCc2cncnc21", "enthalpy_above_the_lowest_of_these_kcal_per_mol": 0.2}
{"isomer": "NC[C@@H]1CCCCC[C@H]1CN[C@@H]1CCc2cncnc21", "enthalpy_above_the_lowest_of_these_kcal_per_mol": 0.3}
{"isomer": "NC[C@@H]1CCCCC[C@@H]1CN[C@H]1CCc2cncnc21", "enthalpy_above_the_lowest_of_these_kcal_per_mol": 1.5}

**C7H13BO5S2 (±0.2 kcal/mol)**

{"isomer": "CO[C@@]1(B(O)O)O[C@@]2(OC)SCC[C@H]2S1", "enthalpy_above_the_lowest_of_these_kcal_per_mol": 0.0}
{"isomer": "CO[C@@]1(B(O)O)O[C@]2(OC)SCC[C@@H]2S1", "enthalpy_above_the_lowest_of_these_kcal_per_mol": 0.9}
{"isomer": "CO[C@@]1(B(O)O)O[C@@]2(OC)SCC[C@@H]2S1", "enthalpy_above_the_lowest_of_these_kcal_per_mol": 7.5}

**C5H10S2 (±0.17 kcal/mol)**

{"isomer": "S[C@@H]1CC[C@@H](S)C1", "enthalpy_above_the_lowest_of_these_kcal_per_mol": 0.0}
{"isomer": "S[C@@H]1CC[C@H](S)C1", "enthalpy_above_the_lowest_of_these_kcal_per_mol": 0.2}

**C9H10N2O2S (±0.2 kcal/mol)**

{"isomer": "CS(=O)(=O)/C=C/C=N/c1ccncc1", "enthalpy_above_the_lowest_of_these_kcal_per_mol": 0.0}
{"isomer": "CS(=O)(=O)/C=C\\C=N\\c1ccncc1", "enthalpy_above_the_lowest_of_these_kcal_per_mol": 1.6}
{"isomer": "CS(=O)(=O)/C=C/C=N\\c1ccncc1", "enthalpy_above_the_lowest_of_these_kcal_per_mol": 2.5}
{"isomer": "CS(=O)(=O)/C=C\\C=N/c1ccncc1", "enthalpy_above_the_lowest_of_these_kcal_per_mol": 5.0}

**C11H10O5 (±0.7 kcal/mol)**

{"isomer": "O=C(O)CC(=O)OC(=O)Cc1ccccc1", "enthalpy_above_the_lowest_of_these_kcal_per_mol": 0.0}
{"isomer": "COC(=O)c1cc(C(C)=O)ccc1C(=O)O", "enthalpy_above_the_lowest_of_these_kcal_per_mol": 5.3}
{"isomer": "O=C(O)[C@H]1COC(=O)[C@@H]1Oc1ccccc1", "enthalpy_above_the_lowest_of_these_kcal_per_mol": 17.3}

**C10H11NO2S3 (±0.7 kcal/mol)**

{"isomer": "CS(=O)(=O)CSSCc1ccc(C#N)cc1", "enthalpy_above_the_lowest_of_these_kcal_per_mol": 0.0}
{"isomer": "O=C([C@@H](S)c1cc(S)ccn1)[C@H]1COCS1", "enthalpy_above_the_lowest_of_these_kcal_per_mol": 10.0}